Enthalpies of isomers of C7H8F2 (calculated, isolated molecules, 298.15 K, machine-learned potential, ±0.19 kcal/mol)

isomer	ΔH relative to the lowest isomer listed (kcal/mol)
C=C/C=C/C=C/C(F)F	0.0
C=C/C=C\C=C\C(F)F	1.6
C=C/C=C/C=C\C(F)F	2.0
C=C/C=C\C=C/C(F)F	3.8